**Calculated conformers (gas phase, atoms numbered as in the SMILES, hydrogens last, machine-learned potential, ±0.1 kcal/mol)**

C[C@H]1C(=O)NC(=O)[C@H]1S:

| conformer | shape | relative energy (kcal/mol) |
| --- | --- | --- |
| 1 | C6-C8-S9-H16 -53° | 0.00 |
| 2 | C6-C8-S9-H16 59° | 1.66 |
| 3 | C6-C8-S9-H16 53° | 1.89 |

C[C@H]1C(=O)NC(=O)[C@@H]1S:

| conformer | shape | relative energy (kcal/mol) |
| --- | --- | --- |
| 1 | C6-C8-S9-H16 48° | 0.00 |
| 2 | C6-C8-S9-H16 -58° | 1.39 |

C#C[C@H]1C[C@H]1/C=C/S(C)(=O)=O:

| conformer | shape | relative energy (kcal/mol) |
| --- | --- | --- |
| 1 | C4-C5-C6-C7 -144°; C6-C7-S8-C9 111° | 0.00 |
| 2 | C4-C5-C6-C7 11°; C6-C7-S8-C9 -110° | 1.13 |
| 3 | C4-C5-C6-C7 119°; C6-C7-S8-C9 116° | 2.63 |

C#C[C@H]1C[C@@H]1/C=C/S(C)(=O)=O:

| conformer | shape | relative energy (kcal/mol) |
| --- | --- | --- |
| 1 | C4-C5-C6-C7 148°; C6-C7-S8-C9 -112° | 0.00 |
| 2 | C4-C5-C6-C7 149°; C6-C7-S8-C9 114° | 0.15 |
| 3 | C4-C5-C6-C7 7°; C6-C7-S8-C9 -114° | 1.46 |
| 4 | C4-C5-C6-C7 6°; C6-C7-S8-C9 112° | 1.69 |
| 5 | C4-C5-C6-C7 -47°; C6-C7-S8-C9 113° | 1.76 |